Electron affinities of radicals, computed (gas phase, 298.15 K, machine-learned potential, ±2 kJ/mol)

radical,anion,electron affinity (kJ/mol)
[NH]Cc1cccc(C(=O)CBr)c1,[NH-]Cc1cccc(C(=O)CBr)c1,134.1
NCc1cccc(C(=O)[CH]Br)c1,NCc1cccc(C(=O)[CH-]Br)c1,233.3